Reaction enthalpies from bond strengths (calculated, isolated molecules, 298.15 K, bond dissociation enthalpies in kcal/mol, ±0.5 kcal/mol)

CN=Cc1ccccc1 + water, O -> CN=Cc1ccc(O)cc1 + hydrogen, [H][H]
Broken: C-H in CN=Cc1ccccc1 112.8, O-H in water, O 118.6
Formed: C-O in CN=Cc1ccc(O)cc1 112.0, H-H in hydrogen, [H][H] 104.1
ΔH = 231.4 - 216.1 = 15.3 kcal/mol